Conformers (calculated, gas phase, atoms numbered as in the SMILES, hydrogens last, from a machine-learned potential, ±0.4 kJ/mol)

**NC(=O)c1ccccc1CCO**

conformer: shape | energy above the lowest (kJ/mol)
1: H13-N1-C2-O3 -167°; N1-C2-C4-C5 41°; C8-C9-C10-C11 81°; C9-C10-C11-O12 55°; C10-C11-O12-H23 33°; hydrogen bond O12-H···O3 1.87 Å | 0.00
2: H13-N1-C2-O3 171°; N1-C2-C4-C5 138°; C8-C9-C10-C11 -74°; C9-C10-C11-O12 -66°; C10-C11-O12-H23 170°; hydrogen bond N1-H···O12 1.94 Å | 6.84

**CC(=O)NCc1c(CF)csc1C(=O)O**

1: C1-C2-N4-C5 175°; C2-N4-C5-C6 -79°; N4-C5-C6-C7 112°; C6-C7-C8-F9 69°; S11-C12-C13-O14 -174°; hydrogen bond N4-H···O14 2.25 Å | 0.00
2: C1-C2-N4-C5 172°; C2-N4-C5-C6 -76°; N4-C5-C6-C7 112°; C6-C7-C8-F9 69°; S11-C12-C13-O14 -175°; hydrogen bond N4-H···O14 2.25 Å | 0.15
3: C1-C2-N4-C5 174°; C2-N4-C5-C6 -80°; N4-C5-C6-C7 110°; C6-C7-C8-F9 176°; S11-C12-C13-O14 -172°; hydrogen bond N4-H···O14 2.25 Å | 2.39
4: C1-C2-N4-C5 -172°; C2-N4-C5-C6 78°; N4-C5-C6-C7 73°; C6-C7-C8-F9 -65°; S11-C12-C13-O14 25°; hydrogen bond O15-H···O3 1.65 Å | 5.04
5: C1-C2-N4-C5 175°; C2-N4-C5-C6 -83°; N4-C5-C6-C7 108°; C6-C7-C8-F9 175°; S11-C12-C13-O14 4° | 13.60

**COc1ccncc1C(C)(C)C**

1: C1-O2-C3-C4 0°; C7-C8-C9-C10 119° | 0.00
2: C1-O2-C3-C4 0°; C7-C8-C9-C10 -180° | 14.88

**O=C(CS)c1cccc(CO)c1**

1: O1-C2-C3-S4 99°; C2-C3-S4-H15 -59°; O1-C2-C5-C6 2°; C8-C9-C10-O11 130°; C9-C10-O11-H21 -58° | 0.00
2: O1-C2-C3-S4 99°; C2-C3-S4-H15 -59°; O1-C2-C5-C6 -179°; C8-C9-C10-O11 -53°; C9-C10-O11-H21 -58° | 0.01
3: O1-C2-C3-S4 -3°; C2-C3-S4-H15 6°; O1-C2-C5-C6 2°; C8-C9-C10-O11 136°; C9-C10-O11-H21 -61° | 0.65
4: O1-C2-C3-S4 1°; C2-C3-S4-H15 -1°; O1-C2-C5-C6 1°; C8-C9-C10-O11 172°; C9-C10-O11-H21 178° | 1.95
5: O1-C2-C3-S4 98°; C2-C3-S4-H15 -58°; O1-C2-C5-C6 -176°; C8-C9-C10-O11 10°; C9-C10-O11-H21 -178° | 2.43